Tautomers (computed, gas phase, 298.15 K, ±0.02 eV)

tautomer A: tautomer B | ΔH (A to B) (eV) | ΔG (A to B) (eV) | B at equilibrium (%)
- NC(=O)c1ccc2cc(CO)oc2c1: N=C(O)c1ccc2cc(CO)oc2c1 | 0.492 | 0.502 | <1
- NC(=O)c1ccc2cc(Cl)oc2c1: N=C(O)c1ccc2cc(Cl)oc2c1 | 0.491 | 0.502 | <1
- NC(=O)c1ccc2cc(F)oc2c1: N=C(O)c1ccc2cc(F)oc2c1 | 0.494 | 0.505 | <1
- NC(=O)c1ccc2cc([N+](=O)[O-])oc2c1: N=C(O)c1ccc2cc([N+](=O)[O-])oc2c1 | 0.492 | 0.505 | <1
- NC(=O)c1ccc2ccoc2c1: N=C(O)c1ccc2ccoc2c1 | 0.490 | 0.503 | <1
- NCc1cc2ccc(S)cc2o1: NCc1cc2c(o1)CC(=S)C=C2 | 0.934 | 0.947 | <1
- Nc1cc2ccc(-c3ccccc3)cc2o1: N=C1Cc2ccc(-c3ccccc3)cc2O1 | 0.026 | 0.028 | 25
- Nc1cc2ccc(Br)cc2o1: N=C1Cc2ccc(Br)cc2O1 | 0.041 | 0.043 | 16
- Nc1cc2ccc(C(=O)O)cc2o1: N=C1Cc2ccc(C(=O)O)cc2O1 | 0.098 | 0.098 | 2
- Nc1cc2ccc(C(=O)O)cc2o1: N=C1C=C2C=CC(C(=O)O)C=C2O1 | 1.169 | 1.162 | <1
- Nc1cc2ccc(C(=O)O)cc2o1: N=C1C=c2ccc(=C(O)O)cc2O1 | 1.578 | 1.563 | <1
- Nc1cc2ccc(C(F)(F)F)cc2o1: N=C1Cc2ccc(C(F)(F)F)cc2O1 | 0.085 | 0.086 | 3
- Nc1cc2ccc(C=O)cc2o1: N=C1C=C2C=CC(C=O)C=C2O1 | 1.201 | 1.177 | <1
- Nc1cc2ccc(C=O)cc2o1: N=C1C=c2ccc(=CO)cc2O1 | 0.949 | 0.956 | <1
- Nc1cc2ccc(C=O)cc2o1: N=C1Cc2ccc(C=O)cc2O1 | 0.107 | 0.104 | 2
- Nc1cc2ccc(Cc3ccccc3)cc2o1: N=C1Cc2ccc(Cc3ccccc3)cc2O1 | 0.008 | 0.012 | 39